Molecules relaxed and distorted, calculated positions (Å). Atoms in the order of the SMILES, hydrogens last

C[Si](C)(C)[C@H](F)COc1ccccc1

98.3 kcal/mol higher:
{"atoms": ["C", "Si", "C", "C", "C", "F", "C", "O", "C", "C", "C", "C", "C", "C", "H", "H", "H", "H", "H", "H", "H", "H", "H", "H", "H", "H", "H", "H", "H", "H", "H"],
 "positions": [[2.292, 2.063, -2.817], [1.578, 1.096, -1.352], [1.917, 2.186, 0.189], [2.104, -0.58, -1.315], [-0.238, 1.237, -1.739], [-0.921, 2.396, -1.544], [-1.107, 0.127, -1.042], [-0.785, 0.147, 0.385], [-1.409, -0.729, 1.169], [-2.208, -1.634, 0.883], [-2.749, -2.65, 1.739], [-2.335, -2.595, 3.171], [-1.432, -1.445, 3.623], [-0.991, -0.58, 2.545], [3.289, 2.278, -2.749], [2.354, 1.418, -3.786], [1.777, 3.084, -3.052], [2.93, 2.343, 0.595], [1.41, 3.119, 0.114], [1.438, 1.721, 1.041], [3.274, -0.493, -1.139], [1.955, -1.282, -2.097], [1.758, -1.068, -0.36], [-0.452, 0.725, -2.849], [-2.138, 0.127, -1.117], [-0.936, -0.86, -1.397], [-2.642, -1.908, -0.177], [-3.456, -3.38, 1.506], [-2.851, -3.175, 3.812], [-1.127, -1.486, 4.595], [-0.132, 0.216, 2.903]]}

Relaxed:
{"atoms": ["C", "Si", "C", "C", "C", "F", "C", "O", "C", "C", "C", "C", "C", "C", "H", "H", "H", "H", "H", "H", "H", "H", "H", "H", "H", "H", "H", "H", "H", "H", "H"],
 "positions": [[2.316, 2.06, -2.813], [1.53, 1.168, -1.374], [1.793, 2.136, 0.193], [2.187, -0.574, -1.237], [-0.335, 1.05, -1.772], [-0.912, 2.32, -1.576], [-1.114, 0.029, -0.992], [-0.759, 0.133, 0.377], [-1.326, -0.754, 1.242], [-2.232, -1.743, 0.869], [-2.74, -2.604, 1.842], [-2.354, -2.488, 3.168], [-1.448, -1.491, 3.53], [-0.935, -0.629, 2.576], [3.383, 2.208, -2.646], [2.197, 1.502, -3.742], [1.86, 3.042, -2.949], [2.859, 2.28, 0.375], [1.326, 3.118, 0.118], [1.361, 1.619, 1.048], [3.27, -0.567, -1.108], [1.968, -1.156, -2.134], [1.749, -1.088, -0.381], [-0.471, 0.816, -2.833], [-2.187, 0.198, -1.117], [-0.865, -0.968, -1.37], [-2.551, -1.852, -0.156], [-3.443, -3.369, 1.547], [-2.754, -3.16, 3.913], [-1.14, -1.387, 4.56], [-0.235, 0.15, 2.84]]}

C[S@](=O)[C@@](O)(C#N)CCF

113.5 kcal/mol higher:
{"atoms": ["C", "S", "O", "C", "O", "C", "N", "C", "C", "F", "H", "H", "H", "H", "H", "H", "H", "H"],
 "positions": [[1.638, -0.416, -1.282], [0.056, 0.502, -1.708], [0.357, 1.922, -1.996], [-0.334, 0.816, 0.195], [0.589, 1.747, 0.755], [-1.631, 1.137, 0.501], [-2.714, 1.505, 0.341], [-0.128, -0.416, 1.228], [-1.07, -1.666, 0.73], [-0.845, -2.07, -0.287], [1.493, -1.454, -1.063], [2.265, -0.377, -2.243], [2.232, 0.127, -0.768], [0.795, 2.387, -0.096], [0.822, -0.589, 1.139], [-0.431, 0.014, 2.335], [-1.065, -2.338, 1.569], [-2.106, -1.228, 0.724]]}

Relaxed:
{"atoms": ["C", "S", "O", "C", "O", "C", "N", "C", "C", "F", "H", "H", "H", "H", "H", "H", "H", "H"],
 "positions": [[1.655, -0.415, -1.327], [0.13, 0.496, -1.57], [0.56, 1.872, -1.955], [-0.271, 0.81, 0.257], [0.634, 1.776, 0.662], [-1.654, 1.334, 0.23], [-2.751, 1.702, 0.221], [-0.181, -0.388, 1.19], [-1.143, -1.506, 0.877], [-0.814, -2.072, -0.354], [1.432, -1.436, -1.033], [2.143, -0.398, -2.298], [2.266, 0.106, -0.592], [0.792, 2.334, -0.13], [0.844, -0.752, 1.189], [-0.393, -0.018, 2.195], [-1.074, -2.291, 1.627], [-2.171, -1.155, 0.811]]}

COC(=O)/N=C/C=C/c1ccco1

28.3 kcal/mol higher:
{"atoms": ["C", "O", "C", "O", "N", "C", "C", "C", "C", "C", "C", "C", "O", "H", "H", "H", "H", "H", "H", "H", "H", "H"],
 "positions": [[-0.166, 5.416, 0.875], [-0.305, 4.095, 1.272], [-0.051, 3.248, 0.325], [0.4, 3.551, -0.708], [-0.165, 1.878, 0.775], [0.136, 1.001, -0.119], [-0.08, -0.407, 0.181], [0.216, -1.409, -0.734], [0.063, -2.757, -0.489], [0.407, -3.856, -1.304], [-0.01, -4.998, -0.452], [-0.423, -4.564, 0.723], [-0.258, -3.229, 0.671], [-0.408, 5.996, 1.744], [0.868, 5.64, 0.59], [-0.789, 5.747, 0.124], [0.484, 1.208, -1.114], [-0.385, -0.677, 1.166], [0.644, -1.076, -1.671], [0.723, -3.77, -2.322], [0.112, -6.041, -0.833], [-0.728, -5.016, 1.578]]}

Relaxed:
{"atoms": ["C", "O", "C", "O", "N", "C", "C", "C", "C", "C", "C", "C", "O", "H", "H", "H", "H", "H", "H", "H", "H", "H"],
 "positions": [[-0.15, 5.446, 0.882], [-0.313, 4.071, 1.24], [0.018, 3.215, 0.276], [0.423, 3.546, -0.812], [-0.189, 1.896, 0.751], [0.086, 0.987, -0.115], [-0.074, -0.41, 0.205], [0.213, -1.359, -0.708], [0.086, -2.771, -0.49], [0.329, -3.843, -1.301], [0.02, -5.007, -0.538], [-0.387, -4.557, 0.676], [-0.355, -3.202, 0.726], [-0.442, 6.01, 1.76], [0.885, 5.649, 0.619], [-0.787, 5.693, 0.036], [0.444, 1.253, -1.112], [-0.43, -0.664, 1.193], [0.569, -1.07, -1.689], [0.684, -3.795, -2.316], [0.089, -6.034, -0.847], [-0.718, -5.051, 1.57]]}

C=CCCC(=O)OC(C)C

33.3 kcal/mol higher:
{"atoms": ["C", "C", "C", "C", "C", "O", "O", "C", "C", "C", "H", "H", "H", "H", "H", "H", "H", "H", "H", "H", "H", "H", "H", "H"],
 "positions": [[-3.115, 2.79, -0.6], [-2.57, 1.621, -0.438], [-2.315, 0.938, 0.901], [-0.792, 0.754, 1.168], [-0.222, -0.297, 0.205], [-0.86, -1.11, -0.525], [1.06, -0.243, 0.131], [1.831, -1.172, -0.499], [3.167, -0.585, -0.835], [1.869, -2.547, 0.158], [-3.358, 3.216, -1.56], [-3.44, 3.359, 0.271], [-2.343, 1.034, -1.359], [-2.744, 1.623, 1.643], [-2.804, -0.017, 0.932], [-0.657, 0.357, 2.171], [-0.296, 1.621, 1.083], [1.313, -1.341, -1.457], [3.823, -1.322, -1.455], [3.065, 0.263, -1.303], [3.788, -0.504, 0.156], [2.45, -3.278, -0.389], [2.424, -2.378, 1.173], [0.893, -2.823, 0.382]]}

Relaxed:
{"atoms": ["C", "C", "C", "C", "C", "O", "O", "C", "C", "C", "H", "H", "H", "H", "H", "H", "H", "H", "H", "H", "H", "H", "H", "H"],
 "positions": [[-3.156, 2.78, -0.612], [-2.599, 1.579, -0.456], [-2.325, 0.95, 0.874], [-0.837, 0.739, 1.126], [-0.226, -0.285, 0.206], [-0.847, -1.072, -0.464], [1.114, -0.225, 0.244], [1.825, -1.209, -0.545], [3.194, -0.62, -0.8], [1.878, -2.519, 0.212], [-3.328, 3.2, -1.592], [-3.457, 3.372, 0.243], [-2.31, 1.004, -1.329], [-2.73, 1.583, 1.665], [-2.827, -0.018, 0.931], [-0.668, 0.381, 2.144], [-0.28, 1.671, 1.028], [1.279, -1.339, -1.478], [3.788, -1.311, -1.397], [3.115, 0.323, -1.335], [3.711, -0.445, 0.143], [2.425, -3.261, -0.368], [2.389, -2.378, 1.164], [0.875, -2.897, 0.395]]}